Deprotonation enthalpies, calculated (isolated molecules, 298.15 K, ±0.6 kcal/mol):

CC(=O)NCC=CC(=O)CC(C)(C)C:

| ion formed | atom | deprotonation enthalpy (kcal/mol) |
| --- | --- | --- |
| CC(=O)[N-]CC=CC(=O)CC(C)(C)C | N | 349.0 |
| CC(=O)NCC=CC(=O)[CH-]C(C)(C)C | C | 353.1 |
| [CH2-]C(=O)NCC=CC(=O)CC(C)(C)C | C | 367.5 |

CC(=O)NCC=CC(=O)CC(C)C:

| ion formed | atom | deprotonation enthalpy (kcal/mol) |
| --- | --- | --- |
| CC(=O)NCC=CC(=O)[CH-]C(C)C | C | 345.0 |
| CC(=O)[N-]CC=CC(=O)CC(C)C | N | 349.7 |
| [CH2-]C(=O)NCC=CC(=O)CC(C)C | C | 368.1 |

CC(=O)NCC=CC(=O)CC(N)=O:

| ion formed | atom | deprotonation enthalpy (kcal/mol) |
| --- | --- | --- |
| CC(=O)NCC=CC(=O)[CH-]C(N)=O | C | 326.9 |
| CC(=O)NCC=CC(=O)CC([NH-])=O | N | 340.8 |
| CC(=O)[N-]CC=CC(=O)CC(N)=O | N | 342.3 |
| [CH2-]C(=O)NCC=CC(=O)CC(N)=O | C | 358.8 |

CC(=O)NCC=CC(=O)CCO:

| ion formed | atom | deprotonation enthalpy (kcal/mol) |
| --- | --- | --- |
| CC(=O)NCC=CC(=O)[CH-]CO | C | 339.9 |
| CC(=O)[N-]CC=CC(=O)CCO | N | 346.2 |
| CC(=O)NCC=CC(=O)CC[O-] | O | 350.1 |
| [CH2-]C(=O)NCC=CC(=O)CCO | C | 364.0 |

CC(=O)NCC=CC(=O)CCc1ccccc1:

| ion formed | atom | deprotonation enthalpy (kcal/mol) |
| --- | --- | --- |
| CC(=O)NCC=CC(=O)[CH-]Cc1ccccc1 | C | 342.3 |
| CC(=O)[N-]CC=CC(=O)CCc1ccccc1 | N | 350.0 |
| [CH2-]C(=O)NCC=CC(=O)CCc1ccccc1 | C | 371.8 |

CC(=O)NCC=CC(=O)CCl:

| ion formed | atom | deprotonation enthalpy (kcal/mol) |
| --- | --- | --- |
| CC(=O)NCC=CC(=O)[CH-]Cl | C | 340.0 |
| CC(=O)[N-]CC=CC(=O)CCl | N | 347.8 |
| [CH2-]C(=O)NCC=CC(=O)CCl | C | 366.8 |